**Computed torsional profiles (gas phase, the rest relaxed at each angle, atoms numbered as in the SMILES, hydrogens last, ±0.4 kJ/mol)**

[SiH3]Cc1ccco1:

Si1-C2-C3-C4 angle (degrees)  energy (kJ/mol)
0                             1
15                            1
30                            1
45                            2
60                            2
75                            2
90                            1
105                           0
120                           0
135                           1
150                           3
165                           4
180                           5
195                           4
210                           3
225                           1
240                           0
255                           0
270                           1
285                           2
300                           2
315                           2
330                           1
345                           1

C=C(C)[C@@H]1CO1:

C1-C2-C4-C5 angle (degrees)  energy (kJ/mol)
0                            14
15                           14
30                           10
45                           6
60                           3
75                           2
90                           4
105                          8
120                          14
135                          18
150                          17
165                          11
180                          5
195                          1
210                          0
225                          1
240                          4
255                          9
270                          12
285                          11
300                          9
315                          7
330                          8
345                          11

O=C=Cc1cccs1:

C2-C3-C4-C5 angle (degrees)  energy (kJ/mol)
0                            1
15                           1
30                           1
45                           1
60                           2
75                           4
90                           5
105                          5
120                          4
135                          2
150                          1
165                          0
180                          0
195                          0
210                          1
225                          2
240                          4
255                          5
270                          5
285                          4
300                          2
315                          1
330                          1
345                          1

NC(=O)[C@@H]1CCN=N1:

N1-C2-C4-C5 angle (degrees)  energy (kJ/mol)
0                            29
15                           28
30                           24
45                           20
60                           15
75                           10
90                           6
105                          4
120                          2
135                          0
150                          0
165                          1
180                          4
195                          7
210                          10
225                          13
240                          16
255                          19
270                          22
285                          26
300                          29
315                          31
330                          31
345                          30

S=CCc1cccs1:

S1-C2-C3-C4 angle (degrees)  energy (kJ/mol)
0                            4
15                           4
30                           7
45                           10
60                           10
75                           7
90                           4
105                          1
120                          0
135                          0
150                          2
165                          5
180                          6
195                          5
210                          2
225                          0
240                          0
255                          1
270                          4
285                          7
300                          10
315                          10
330                          7
345                          4

C[Si](C)(C)CC#N:

C1-Si2-C5-C6 angle (degrees)  energy (kJ/mol)
0                             8
15                            7
30                            4
45                            1
60                            0
75                            1
90                            4
105                           7
120                           8
135                           7
150                           4
165                           1
180                           0
195                           1
210                           4
225                           7
240                           8
255                           7
270                           4
285                           1
300                           0
315                           1
330                           4
345                           7